## Reaction enthalpies from bond strengths, calculated (gas phase, 298.15 K, bond dissociation enthalpies in kJ/mol, ±2 kJ/mol)

N#CCS(=O)(=O)NCC=O + water (O) -> O=CCO + N#CCS(N)(=O)=O; broken C-N in N#CCS(=O)(=O)NCC=O 354, O-H in water (O) 496; formed C-O in O=CCO 369, N-H in N#CCS(N)(=O)=O 453; ΔH 850 - 822 = 28 kJ/mol

N#CCS(=O)(=O)NCCc1ccccc1 + chloromethane (CCl) -> methane (C) + N#CCS(=O)(=O)NCC(Cl)c1ccccc1; broken H-C in N#CCS(=O)(=O)NCCc1ccccc1 376, C-Cl in chloromethane (CCl) 350; formed H-C in methane (C) 438, C-Cl in N#CCS(=O)(=O)NCC(Cl)c1ccccc1 303; ΔH 726 - 741 = -15 kJ/mol